## Computed bond dissociation enthalpies (gas phase, 298.15 K, ±0.016 eV)

### O=CC(F)F

bond: radicals formed; bond dissociation enthalpy (eV)
C-C: formyl radical, [CH]=O + F[CH]F; 3.506
C-F: O=C[CH]F + fluorine atom, [F]; 4.613
C-H: O=[C]C(F)F + hydrogen atom, [H]; 3.977
C-H: O=C[C](F)F + hydrogen atom, [H]; 3.997

### O=CCC(=O)O

C-C: formyl radical, [CH]=O + [CH2]C(=O)O; 3.359
C-C: [CH2]C=O + O=[C]O; 3.620
C-O: O=[C]CC=O + hydroxyl radical, [OH]; 4.742
C-H: O=[C]CC(=O)O + hydrogen atom, [H]; 3.910
C-H: O=C[CH]C(=O)O + hydrogen atom, [H]; 3.945
O-H: [O]C(=O)CC=O + hydrogen atom, [H]; 4.814

### O=CCF

C-C: formyl radical, [CH]=O + [CH2]F; 3.561
C-F: [CH2]C=O + fluorine atom, [F]; 4.436
C-H: O=[C]CF + hydrogen atom, [H]; 3.903
C-H: O=C[CH]F + hydrogen atom, [H]; 3.886

### O=CF

C-F: formyl radical, [CH]=O + fluorine atom, [F]; 5.224
C-H: O=[C]F + hydrogen atom, [H]; 4.387

### formic acid, O=CO

C-O: formyl radical, [CH]=O + hydroxyl radical, [OH]; 4.735
C-H: O=[C]O + hydrogen atom, [H]; 4.266
O-H: [O]C=O + hydrogen atom, [H]; 4.857